# Calculated tautomeric equilibria (isolated molecules, 298.15 K, from a machine-learned potential, ±0.6 kcal/mol)

tautomer A: tautomer B, ΔH (A to B) (kcal/mol), ΔG (A to B) (kcal/mol)
CC(=O)c1nc(C(=N)O)cc(C(N)=O)n1: CC(=O)c1nc(C(N)=O)cc(C(N)=O)n1, -12.5, -12.8
C=C(O)c1nc(C(=N)O)cc(C(=N)O)n1: CC(=O)c1nc(C(N)=O)cc(C(N)=O)n1, -30.1, -31.6
C=C(O)c1nc(C(N)=O)cc(C(N)=O)n1: CC(=O)c1nc(C(N)=O)cc(C(N)=O)n1, -5.9, -6.4
CC(=O)c1nc(C(=N)O)cc(C(=N)O)n1: CC(=O)c1nc(C(N)=O)cc(C(N)=O)n1, -24.3, -25.1
C=C(O)C1CCCC(NC(C)=O)O1: CC(=O)NC1CCCC(C(C)=O)O1, -10.8, -11.0
CC(O)=NC1CCCC(=C(C)O)O1: CC(=O)NC1CCCC(C(C)=O)O1, -19.1, -19.8
C=C(O)NC1CCCC(C(=C)O)O1: CC(=O)NC1CCCC(C(C)=O)O1, -34.5, -35.3
CC(=O)NC1CCCC(=C(C)O)O1: CC(=O)NC1CCCC(C(C)=O)O1, -8.7, -8.4
C#CCOC(O)=NC=CO: C#CCOC(=O)NCC=O, -22.7, -23.5
C#CCOC(=O)NC=CO: C#CCOC(=O)NCC=O, -5.2, -5.9
C#CCOC(O)=NCC=O: C#CCOC(=O)NCC=O, -19.6, -19.9
C=CCNC(C(=O)O)=C1C=CNC=C1: C=CCNC(C(=O)O)c1ccncc1, -10.9, -11.1
C=CCNC(=C(O)O)c1ccncc1: C=CCNC(C(=O)O)c1ccncc1, -17.0, -17.3